# Acidities of C#Cc1cc(N)ccc1SC, computed (gas phase, 298.15 K, machine-learned potential, ±0.5 kcal/mol)

ion formed: atom, deprotonation enthalpy (kcal/mol)
- C#Cc1cc([NH-])ccc1SC: N, 356.3
- [C-]#Cc1cc(N)ccc1SC: C, 367.7